Tautomeric equilibria, computed (isolated molecules, 298.15 K, from a machine-learned potential, ±2 kJ/mol)

tautomer A,tautomer B,ΔH (A to B) (kJ/mol),ΔG (A to B) (kJ/mol)
O=CCCC(=O)c1cccs1,OC=CC=C(O)c1cccs1,63.5,64.9
O=CCCC(=O)c1cccs1,O=CCC=C(O)c1cccs1,44.9,47.0
O=CCCC(=O)c1cccs1,O=C(CC=CO)c1cccs1,28.1,31.3
C#CC(=O)CC(=O)C(=O)OC,C#CC(=O)C=C(O)C(=O)OC,-19.3,-14.9
C#CC(=O)CC(=O)C(=O)OC,C#CC(O)=CC(=O)C(=O)OC,-18.0,-13.6